## Enthalpies of isomers (calculated, isolated molecules, 298.15 K)

### C15H24N2O4 (±0.3 kcal/mol)

isomer	relative enthalpy (kcal/mol)
C[C@H]1C[C@@H]2CCN[C@]2(OC(=O)N2CCCCC2)O[C@H]1C=O	0.0
C[C@H]1C[C@H]2CCN[C@]2(OC(=O)N2CCCCC2)O[C@@H]1C=O	1.0
C[C@H]1C[C@H]2CCN[C@@]2(OC(=O)N2CCCCC2)O[C@H]1C=O	1.7
C[C@H]1C[C@H]2CCN[C@]2(OC(=O)N2CCCCC2)O[C@H]1C=O	6.4

### C12H13F2N5O2 (±0.9 kcal/mol)

isomer	relative enthalpy (kcal/mol)
Cc1nc(OC(=O)n2nncc2N(C)C)ccc1C(F)F	0.0
OCc1cncc(CN(/C(=N/O)c2cnc[nH]2)C(F)F)c1	9.8

### C4H4F6O (±0.5 kcal/mol)

isomer	relative enthalpy (kcal/mol)
O[C@H](CC(F)(F)F)C(F)(F)F	0.0
FC(F)[C@H](F)COC(F)(F)F	15.9